# Geometry and vibrations, computed (isolated molecules, Å, at the energy minimum)

## CS(=O)(=O)[C@H]1CCCS[C@@H]2NCCC[C@H]2C1, C11H21NO2S2

37
CS(=O)(=O)[C@H]1CCCS[C@@H]2NCCC[C@H]2C1 C11H21NO2S2
O -0.04 -3.17 -0.57
C -0.74 -0.31 -0.63
H 2.10 -4.03 -2.15
H -2.53 -1.35 1.14
H 1.77 -0.43 -3.01
H -0.03 2.32 3.00
C -0.33 1.28 1.29
H 1.37 -0.74 -0.37
S 0.50 -2.44 -1.68
C 1.31 2.28 -0.83
S 1.40 1.67 0.89
C 1.95 1.36 -1.86
H -2.89 0.34 0.86
H -1.78 1.46 4.30
C 2.17 -2.98 -1.89
H 0.28 0.47 -2.92
H 0.26 2.49 -1.07
H 2.65 -2.43 -2.70
H -1.48 -1.06 -0.91
C 1.14 0.15 -2.33
H -2.45 2.05 2.77
C 0.64 -0.73 -1.18
H -0.95 2.02 0.75
C -0.79 -0.12 0.88
C -1.79 1.29 3.22
C -2.22 -0.34 1.39
H -0.14 -0.85 1.37
H -1.72 -0.83 3.42
O -0.16 -2.50 -2.95
H 2.71 -2.85 -0.95
H 2.18 1.96 -2.75
C -2.32 -0.09 2.89
N -0.42 1.42 2.73
H -1.05 0.61 -1.13
H 2.91 1.02 -1.47
H -3.35 -0.19 3.23
H 1.83 3.23 -0.83

Frequencies (harmonic, cm-1): 47, 58, 60, 104, 127, 173, 179, 195, 224, 224, 244, 272, 290, 321, 323, 339, 344, 375, 402, 441, 448, 477, 503, 515, 542, 602, 677, 724, 772, 784, 802, 834, 856, 860, 870, 898, 917, 943, 962, 971, 980, 1009, 1015, 1041, 1083, 1099, 1111, 1112, 1128, 1142, 1167, 1170, 1174, 1195, 1216, 1235, 1250, 1257, 1263, 1291, 1307, 1317, 1329, 1333, 1339, 1351, 1360, 1371, 1382, 1388, 1395, 1401, 1403, 1412, 1462, 1463, 1468, 1483, 1484, 1488, 1493, 1498, 1506, 1511, 2910, 2938, 3006, 3026, 3038, 3044, 3048, 3048, 3054, 3064, 3069, 3071, 3077, 3081, 3090, 3094, 3096, 3109, 3168, 3179, 3526
Zero-point energy: 202.0 kcal/mol
Entropy at 298.15 K (vibrations below 60 cm^-1 counted as 60): 530.7 J/(mol K)
Rotational constants (GHz): 0.633, 0.316, 0.238

## CS(=O)(=O)[C@H]1CCCSCC1, C7H14O2S2

25
CS(=O)(=O)[C@H]1CCCSCC1 C7H14O2S2
C 0.29 0.29 0.31
H 2.43 0.44 0.42
S 0.91 -1.53 -2.40
H -2.14 -1.27 -0.26
H 1.72 1.12 -1.04
H 0.17 -0.60 0.95
H -2.16 -0.74 -1.93
C 1.67 0.28 -0.34
H -1.02 -2.82 -1.98
H -1.19 2.22 3.15
H 2.99 -0.91 -1.53
H -2.08 1.58 1.75
H -1.22 0.46 2.86
O 0.20 2.88 0.75
O 1.36 1.44 2.41
H -0.12 -2.50 -0.51
C 2.01 -1.02 -1.07
C -0.86 0.42 -0.69
C -1.50 -0.92 -1.07
C -0.52 -2.03 -1.41
C -1.22 1.44 2.39
H 2.08 -1.84 -0.36
H -0.47 0.90 -1.58
H -1.64 1.07 -0.31
S 0.28 1.65 1.48

Frequencies (harmonic, cm-1): 53, 73, 125, 172, 186, 196, 221, 262, 300, 314, 322, 362, 399, 467, 492, 505, 549, 676, 699, 739, 758, 777, 848, 888, 909, 947, 969, 984, 990, 1041, 1063, 1095, 1120, 1166, 1179, 1185, 1232, 1253, 1267, 1305, 1316, 1320, 1351, 1352, 1371, 1384, 1390, 1404, 1461, 1462, 1463, 1473, 1488, 1493, 1507, 3023, 3034, 3039, 3047, 3050, 3063, 3068, 3080, 3099, 3107, 3108, 3113, 3167, 3183
Zero-point energy: 132.2 kcal/mol
Entropy at 298.15 K (vibrations below 60 cm^-1 counted as 60): 446.0 J/(mol K)
Rotational constants (GHz): 1.672, 0.520, 0.454

## CS(=O)(=O)[C@H]1CCCc2ccoc2C1, C10H14O3S

28
CS(=O)(=O)[C@H]1CCCc2ccoc2C1 C10H14O3S
C 2.14 0.81 -2.54
H 2.83 0.41 -3.26
C 0.60 -2.07 -0.60
O -3.00 -0.03 1.53
H -0.13 -1.48 -2.53
H -1.56 0.86 -0.57
H 0.48 -0.21 1.44
H -0.61 1.87 0.50
O -1.51 -1.27 3.08
C -0.60 0.93 -0.05
C 2.08 2.10 -2.11
C -0.47 -0.26 0.90
C 0.78 -1.36 -1.94
H 0.49 -3.13 -0.80
C 0.53 1.01 -1.02
H -0.78 -2.37 1.00
O 1.10 2.24 -1.18
H -1.56 2.18 2.44
C -0.61 -1.62 0.22
H 1.51 -1.95 -0.01
S -1.73 -0.18 2.17
H 2.64 2.98 -2.35
C -1.38 1.31 3.07
H -2.08 1.30 3.90
H -0.36 1.28 3.44
H 1.57 -1.85 -2.50
C 1.13 0.10 -1.82
H -1.50 -1.61 -0.41

Frequencies (harmonic, cm-1): 38, 56, 80, 137, 180, 198, 222, 245, 256, 292, 327, 348, 357, 366, 456, 473, 504, 540, 616, 623, 692, 717, 749, 766, 818, 840, 850, 864, 894, 913, 945, 968, 980, 988, 1064, 1076, 1093, 1094, 1131, 1165, 1175, 1189, 1216, 1230, 1261, 1274, 1291, 1316, 1340, 1354, 1368, 1375, 1387, 1393, 1408, 1460, 1462, 1470, 1485, 1490, 1493, 1503, 1548, 1671, 3021, 3032, 3039, 3044, 3056, 3065, 3079, 3082, 3098, 3106, 3166, 3184, 3252, 3290
Zero-point energy: 145.2 kcal/mol
Entropy at 298.15 K (vibrations below 60 cm^-1 counted as 60): 471.2 J/(mol K)
Rotational constants (GHz): 1.239, 0.394, 0.327

## CS(=O)(=O)[C@H]1CCCc2ncnc(C(=O)NC3CC3)c21, C13H17N3O3S

37
CS(=O)(=O)[C@H]1CCCc2ncnc(C(=O)NC3CC3)c21 C13H17N3O3S
C 2.71 -1.16 -2.40
N -2.19 -1.11 1.29
H -0.23 1.16 -1.43
H 0.36 -4.45 -0.51
N -0.54 -2.64 -0.14
H 0.41 3.58 -0.49
C 0.61 -0.74 -1.04
H 2.00 2.21 -2.20
H 0.39 3.51 1.29
C 3.04 0.31 -2.20
H -1.74 0.99 2.82
O 0.70 0.67 1.45
H -1.93 -2.06 1.48
C 0.15 2.97 0.38
C -2.78 0.72 2.88
H -2.30 -1.16 3.93
H -0.89 2.66 0.35
C 1.77 1.14 -2.29
C -0.45 -1.32 -0.34
O -1.90 0.59 -0.18
C -3.12 -0.58 3.54
H 1.29 0.99 -3.26
C -3.20 -0.45 2.05
H -3.48 1.54 2.97
H 3.56 -1.80 -2.17
H -4.18 -0.42 1.59
S 1.16 1.53 0.39
H 3.75 0.64 -2.96
C 0.75 0.75 -1.22
H 2.45 -1.35 -3.45
N 1.45 -2.95 -1.39
C -1.58 -0.51 0.25
H 3.50 0.47 -1.23
H -4.05 -0.66 4.08
O 2.54 1.94 0.38
C 0.43 -3.38 -0.67
C 1.55 -1.63 -1.57

Frequencies (harmonic, cm-1): 30, 50, 66, 73, 84, 110, 115, 143, 188, 206, 219, 227, 247, 262, 280, 304, 325, 356, 381, 391, 434, 450, 459, 481, 496, 538, 548, 571, 598, 605, 686, 694, 745, 762, 784, 794, 830, 844, 859, 864, 874, 891, 914, 976, 981, 985, 989, 1013, 1028, 1036, 1062, 1077, 1084, 1101, 1127, 1156, 1159, 1183, 1196, 1204, 1214, 1227, 1235, 1260, 1265, 1282, 1307, 1314, 1337, 1348, 1356, 1378, 1388, 1393, 1402, 1424, 1458, 1469, 1472, 1474, 1482, 1488, 1512, 1514, 1563, 1593, 1615, 1730, 3027, 3033, 3054, 3066, 3097, 3104, 3112, 3119, 3150, 3154, 3162, 3166, 3174, 3191, 3241, 3254, 3611
Zero-point energy: 187.8 kcal/mol
Entropy at 298.15 K (vibrations below 60 cm^-1 counted as 60): 571.6 J/(mol K)
Rotational constants (GHz): 0.491, 0.286, 0.205

## CS(=O)(=O)[C@H]1CCN(COc2csnn2)C[C@@H](C(N)=O)C1, C11H18N4O4S2

39
CS(=O)(=O)[C@H]1CCN(COc2csnn2)C[C@@H](C(N)=O)C1 C11H18N4O4S2
C 0.01 -1.34 2.49
O 1.69 -0.78 -3.67
C 1.50 -3.09 -2.49
O -0.28 -2.52 2.51
H 2.22 -3.50 -3.19
H 0.47 0.36 3.58
C 0.03 -0.54 1.20
H 0.49 -3.21 -2.89
N -1.50 0.86 -0.17
H -0.68 -0.84 -2.97
C 0.74 -1.34 0.11
C 1.17 3.61 0.75
S 1.89 -1.37 -2.37
C -0.11 3.12 0.95
N -0.30 2.55 2.16
H -2.50 2.12 1.13
C 0.65 -0.69 -1.27
H 1.79 -1.46 0.39
C -1.60 0.45 -1.56
N 0.28 -0.62 3.61
H 1.60 -3.56 -1.52
H -1.88 0.24 1.76
H -1.98 -1.06 0.59
O -1.10 3.20 0.05
H 0.20 -1.09 4.49
O 3.16 -1.25 -1.73
H 0.58 0.39 1.36
C -2.07 2.11 0.13
H -1.24 -1.68 -1.53
H 1.56 4.09 -0.13
C -0.75 -0.77 -1.89
S 2.04 3.29 2.15
H -2.81 2.42 -0.61
H -2.64 0.23 -1.85
H 0.29 -2.34 0.08
N 0.76 2.55 2.91
H 0.98 0.35 -1.22
C -1.42 -0.16 0.86
H -1.26 1.28 -2.18

Frequencies (harmonic, cm-1): 10, 32, 42, 51, 57, 91, 94, 108, 119, 139, 184, 190, 209, 217, 241, 255, 267, 281, 325, 340, 358, 377, 402, 411, 434, 459, 495, 502, 511, 534, 547, 572, 605, 625, 651, 672, 707, 714, 756, 773, 805, 820, 836, 853, 885, 901, 922, 934, 947, 968, 971, 976, 1003, 1017, 1049, 1083, 1101, 1124, 1128, 1139, 1153, 1161, 1179, 1228, 1245, 1250, 1259, 1282, 1284, 1300, 1326, 1344, 1345, 1352, 1357, 1366, 1374, 1390, 1403, 1409, 1420, 1437, 1442, 1461, 1465, 1483, 1497, 1510, 1515, 1525, 1556, 1643, 1753, 2964, 3020, 3028, 3046, 3050, 3061, 3062, 3073, 3084, 3095, 3102, 3106, 3141, 3166, 3176, 3273, 3562, 3709
Zero-point energy: 194.8 kcal/mol
Entropy at 298.15 K (vibrations below 60 cm^-1 counted as 60): 624.4 J/(mol K)
Rotational constants (GHz): 0.347, 0.188, 0.174